Calculated bond strengths (isolated molecules, 298.15 K, machine-learned potential, ±1.9 kJ/mol)

**C=CC(Br)OC=N**

{"bond": "C-H", "radicals_formed": "[CH]=CC(Br)OC=N + hydrogen atom ([H])", "bond_dissociation_enthalpy_kj_per_mol": 470}
{"bond": "C-H", "radicals_formed": "C=[C]C(Br)OC=N + hydrogen atom ([H])", "bond_dissociation_enthalpy_kj_per_mol": 455}
{"bond": "C-H", "radicals_formed": "C=CC(Br)O[C]=N + hydrogen atom ([H])", "bond_dissociation_enthalpy_kj_per_mol": 427}
{"bond": "C-C", "radicals_formed": "vinyl radical ([CH]=C) + N=CO[CH]Br", "bond_dissociation_enthalpy_kj_per_mol": 423}
{"bond": "N-H", "radicals_formed": "C=CC(Br)OC=[N] + hydrogen atom ([H])", "bond_dissociation_enthalpy_kj_per_mol": 417}
{"bond": "C-O", "radicals_formed": "C=CC([O])Br + [CH]=N", "bond_dissociation_enthalpy_kj_per_mol": 403}
{"bond": "C-H", "radicals_formed": "C=C[C](Br)OC=N + hydrogen atom ([H])", "bond_dissociation_enthalpy_kj_per_mol": 368}
{"bond": "C-O", "radicals_formed": "C=C[CH]Br + N=C[O]", "bond_dissociation_enthalpy_kj_per_mol": 277}
{"bond": "C-Br", "radicals_formed": "C=C[CH]OC=N + bromine atom ([Br])", "bond_dissociation_enthalpy_kj_per_mol": 225}

**C=CC(C#N)OC=N**

{"bond": "C-H", "radicals_formed": "[CH]=CC(C#N)OC=N + hydrogen atom ([H])", "bond_dissociation_enthalpy_kj_per_mol": 470}
{"bond": "C-H", "radicals_formed": "C=[C]C(C#N)OC=N + hydrogen atom ([H])", "bond_dissociation_enthalpy_kj_per_mol": 465}
{"bond": "C-H", "radicals_formed": "C=CC(C#N)O[C]=N + hydrogen atom ([H])", "bond_dissociation_enthalpy_kj_per_mol": 427}
{"bond": "N-H", "radicals_formed": "C=CC(C#N)OC=[N] + hydrogen atom ([H])", "bond_dissociation_enthalpy_kj_per_mol": 420}
{"bond": "C-O", "radicals_formed": "C=CC([O])C#N + [CH]=N", "bond_dissociation_enthalpy_kj_per_mol": 416}
{"bond": "C-C", "radicals_formed": "C=C[CH]OC=N + [C]#N", "bond_dissociation_enthalpy_kj_per_mol": 415}
{"bond": "C-C", "radicals_formed": "vinyl radical ([CH]=C) + N#C[CH]OC=N", "bond_dissociation_enthalpy_kj_per_mol": 380}
{"bond": "C-H", "radicals_formed": "C=C[C](C#N)OC=N + hydrogen atom ([H])", "bond_dissociation_enthalpy_kj_per_mol": 340}
{"bond": "C-O", "radicals_formed": "C=C[CH]C#N + N=C[O]", "bond_dissociation_enthalpy_kj_per_mol": 244}

**C=CC(C)OC=N**

{"bond": "C-H", "radicals_formed": "[CH]=CC(C)OC=N + hydrogen atom ([H])", "bond_dissociation_enthalpy_kj_per_mol": 466}
{"bond": "C-H", "radicals_formed": "C=[C]C(C)OC=N + hydrogen atom ([H])", "bond_dissociation_enthalpy_kj_per_mol": 458}
{"bond": "C-H", "radicals_formed": "[CH2]C(C=C)OC=N + hydrogen atom ([H])", "bond_dissociation_enthalpy_kj_per_mol": 431}
{"bond": "C-H", "radicals_formed": "C=CC(C)O[C]=N + hydrogen atom ([H])", "bond_dissociation_enthalpy_kj_per_mol": 421}
{"bond": "C-O", "radicals_formed": "C=CC(C)[O] + [CH]=N", "bond_dissociation_enthalpy_kj_per_mol": 413}
{"bond": "C-C", "radicals_formed": "vinyl radical ([CH]=C) + C[CH]OC=N", "bond_dissociation_enthalpy_kj_per_mol": 411}
{"bond": "N-H", "radicals_formed": "C=CC(C)OC=[N] + hydrogen atom ([H])", "bond_dissociation_enthalpy_kj_per_mol": 411}
{"bond": "C-H", "radicals_formed": "C=C[C](C)OC=N + hydrogen atom ([H])", "bond_dissociation_enthalpy_kj_per_mol": 354}
{"bond": "C-C", "radicals_formed": "C=C[CH]OC=N + methyl radical ([CH3])", "bond_dissociation_enthalpy_kj_per_mol": 312}
{"bond": "C-O", "radicals_formed": "C=C[CH]C + N=C[O]", "bond_dissociation_enthalpy_kj_per_mol": 281}

**C=CC(C=C)OC=N**

{"bond": "C-H", "radicals_formed": "[CH]=CC(C=C)OC=N + hydrogen atom ([H])", "bond_dissociation_enthalpy_kj_per_mol": 467}
{"bond": "C-H", "radicals_formed": "C=[C]C(C=C)OC=N + hydrogen atom ([H])", "bond_dissociation_enthalpy_kj_per_mol": 459}
{"bond": "C-H", "radicals_formed": "C=CC(C=C)O[C]=N + hydrogen atom ([H])", "bond_dissociation_enthalpy_kj_per_mol": 421}
{"bond": "C-O", "radicals_formed": "C=CC([O])C=C + [CH]=N", "bond_dissociation_enthalpy_kj_per_mol": 414}
{"bond": "N-H", "radicals_formed": "C=CC(C=C)OC=[N] + hydrogen atom ([H])", "bond_dissociation_enthalpy_kj_per_mol": 413}
{"bond": "C-C", "radicals_formed": "vinyl radical ([CH]=C) + C=C[CH]OC=N", "bond_dissociation_enthalpy_kj_per_mol": 350}
{"bond": "C-H", "radicals_formed": "C=C[C](C=C)OC=N + hydrogen atom ([H])", "bond_dissociation_enthalpy_kj_per_mol": 318}
{"bond": "C-O", "radicals_formed": "C=C[CH]C=C + N=C[O]", "bond_dissociation_enthalpy_kj_per_mol": 236}